**Reaction thermochemistry (calculated, gas phase, 298.15 K, machine-learned potential, ±0.8 kcal/mol)**

{"reaction": "Clc1ccc(C2C=CNC(Br)C2Br)cc1 -> Clc1ccc(C2C=CNC=C2)cc1 + bromine, BrBr", "type": "reverse of the addition of bromine to the C=C bond", "delta_h_kcal_per_mol": 26.4, "delta_g_kcal_per_mol": 14.2}
{"reaction": "Clc1ccc(C2C=CNCC2Br)cc1 -> Clc1ccc(C2C=CNC=C2)cc1 + hydrogen bromide, Br", "type": "reverse of the addition of hydrogen bromide to the C=C bond", "delta_h_kcal_per_mol": 11.4, "delta_g_kcal_per_mol": 0.1}
{"reaction": "OC1CC(c2ccc(Cl)cc2)C=CN1 -> Clc1ccc(C2C=CNC=C2)cc1 + water, O", "type": "reverse of the addition of water to the C=C bond", "delta_h_kcal_per_mol": 9.4, "delta_g_kcal_per_mol": -2.2}
{"reaction": "Clc1ccc(C2C=CNC(Cl)C2)cc1 -> Clc1ccc(C2C=CNC=C2)cc1 + hydrogen chloride, Cl", "type": "reverse of the addition of hydrogen chloride to the C=C bond", "delta_h_kcal_per_mol": 13.5, "delta_g_kcal_per_mol": 2.3}
{"reaction": "Clc1ccc(C2C=CNC=C2)c(Cl)c1 + hydrogen chloride, Cl -> Clc1ccc(C2C=CNC=C2)cc1 + chlorine, ClCl", "type": "reverse of the chlorination of the aromatic ring", "delta_h_kcal_per_mol": 28.5, "delta_g_kcal_per_mol": 27.8}
{"reaction": "O=[N+]([O-])c1cc(C2C=CNC=C2)ccc1Cl + water, O -> Clc1ccc(C2C=CNC=C2)cc1 + nitric acid, O[N+](=O)[O-]", "type": "reverse of the nitration of the aromatic ring with nitric acid", "delta_h_kcal_per_mol": 24.3, "delta_g_kcal_per_mol": 22.7}
{"reaction": "O=[N+]([O-])c1cc(Cl)ccc1C1C=CNC=C1 + water, O -> Clc1ccc(C2C=CNC=C2)cc1 + nitric acid, O[N+](=O)[O-]", "type": "reverse of the nitration of the aromatic ring with nitric acid", "delta_h_kcal_per_mol": 27.0, "delta_g_kcal_per_mol": 25.3}
{"reaction": "Clc1ccc(C2C=CNC=C2)cc1Cl + hydrogen chloride, Cl -> Clc1ccc(C2C=CNC=C2)cc1 + chlorine, ClCl", "type": "reverse of the chlorination of the aromatic ring", "delta_h_kcal_per_mol": 27.7, "delta_g_kcal_per_mol": 26.9}
{"reaction": "COCC(=O)CCCC1CC1 -> COCC(=O)C=CCC1CC1 + hydrogen, [H][H]", "type": "reverse of the hydrogenation of the C=C bond", "delta_h_kcal_per_mol": 27.5, "delta_g_kcal_per_mol": 19.0}
{"reaction": "COCC(O)(C#N)C=CCC1CC1 -> COCC(=O)C=CCC1CC1 + hydrogen cyanide, C#N", "type": "reverse of the addition of hydrogen cyanide to the carbonyl group", "delta_h_kcal_per_mol": 11.0, "delta_g_kcal_per_mol": -0.3}
{"reaction": "COCC(=O)C=CCC(C)C -> COCC(=O)C=CCC1CC1 + hydrogen, [H][H]", "type": "reverse of the opening of the three-membered ring with hydrogen", "delta_h_kcal_per_mol": 37.9, "delta_g_kcal_per_mol": 30.1}
{"reaction": "COCC(=O)CC(O)CC1CC1 -> COCC(=O)C=CCC1CC1 + water, O", "type": "reverse of the addition of water to the C=C bond", "delta_h_kcal_per_mol": 9.2, "delta_g_kcal_per_mol": -2.8}
{"reaction": "COCC(=O)CC(Cl)CC1CC1 -> COCC(=O)C=CCC1CC1 + hydrogen chloride, Cl", "type": "reverse of the addition of hydrogen chloride to the C=C bond", "delta_h_kcal_per_mol": 13.9, "delta_g_kcal_per_mol": 2.9}
{"reaction": "CCCCC=CC(=O)COC -> COCC(=O)C=CCC1CC1 + hydrogen, [H][H]", "type": "reverse of the opening of the three-membered ring with hydrogen", "delta_h_kcal_per_mol": 35.9, "delta_g_kcal_per_mol": 28.3}
{"reaction": "CN=C(C=CCC1CC1)COC + water, O -> COCC(=O)C=CCC1CC1 + methylamine, CN", "type": "reverse of the imine formation with methylamine", "delta_h_kcal_per_mol": 1.4, "delta_g_kcal_per_mol": 0.0}
{"reaction": "COCC(=O)C(O)CCC1CC1 -> COCC(=O)C=CCC1CC1 + water, O", "type": "reverse of the addition of water to the C=C bond", "delta_h_kcal_per_mol": 10.2, "delta_g_kcal_per_mol": -1.3}
{"reaction": "O=[N+]([O-])N1CCC(c2ccc(Cl)cc2)C1 + hydrogen chloride, Cl -> O=[N+]([O-])N1CCC(c2ccccc2)C1 + chlorine, ClCl", "type": "reverse of the chlorination of the aromatic ring", "delta_h_kcal_per_mol": 29.1, "delta_g_kcal_per_mol": 28.5}
{"reaction": "O=[N+]([O-])N1CCC(Cl)(c2ccccc2)C1 + hydrogen chloride, Cl -> O=[N+]([O-])N1CCC(c2ccccc2)C1 + chlorine, ClCl", "type": "reverse of the chlorination of a saturated carbon", "delta_h_kcal_per_mol": 29.8, "delta_g_kcal_per_mol": 28.7}
{"reaction": "O=[N+]([O-])c1ccccc1C1CCN([N+](=O)[O-])C1 + water, O -> O=[N+]([O-])N1CCC(c2ccccc2)C1 + nitric acid, O[N+](=O)[O-]", "type": "reverse of the nitration of the aromatic ring with nitric acid", "delta_h_kcal_per_mol": 26.7, "delta_g_kcal_per_mol": 25.0}
{"reaction": "O=[N+]([O-])N1CCC(c2cccc(Cl)c2)C1 + hydrogen chloride, Cl -> O=[N+]([O-])N1CCC(c2ccccc2)C1 + chlorine, ClCl", "type": "reverse of the chlorination of the aromatic ring", "delta_h_kcal_per_mol": 29.2, "delta_g_kcal_per_mol": 28.6}
{"reaction": "O=[N+]([O-])N1CC(c2ccccc2)CC1Cl + hydrogen chloride, Cl -> O=[N+]([O-])N1CCC(c2ccccc2)C1 + chlorine, ClCl", "type": "reverse of the chlorination of a saturated carbon", "delta_h_kcal_per_mol": 30.8, "delta_g_kcal_per_mol": 30.1}
{"reaction": "O=[N+]([O-])c1cccc(C2CCN([N+](=O)[O-])C2)c1 + water, O -> O=[N+]([O-])N1CCC(c2ccccc2)C1 + nitric acid, O[N+](=O)[O-]", "type": "reverse of the nitration of the aromatic ring with nitric acid", "delta_h_kcal_per_mol": 29.9, "delta_g_kcal_per_mol": 28.3}
{"reaction": "Cc1cc([N+](=O)[O-])nc(C(F)(F)F)c1 + water, O -> Cc1ccnc(C(F)(F)F)c1 + nitric acid, O[N+](=O)[O-]", "type": "reverse of the nitration of the aromatic ring with nitric acid", "delta_h_kcal_per_mol": 27.0, "delta_g_kcal_per_mol": 25.6}
{"reaction": "FC(F)(F)c1cc(CCl)ccn1 + hydrogen chloride, Cl -> Cc1ccnc(C(F)(F)F)c1 + chlorine, ClCl", "type": "reverse of the chlorination of a saturated carbon", "delta_h_kcal_per_mol": 25.2, "delta_g_kcal_per_mol": 24.1}
{"reaction": "Cc1ccnc(C(F)(F)F)c1[N+](=O)[O-] + water, O -> Cc1ccnc(C(F)(F)F)c1 + nitric acid, O[N+](=O)[O-]", "type": "reverse of the nitration of the aromatic ring with nitric acid", "delta_h_kcal_per_mol": 20.2, "delta_g_kcal_per_mol": 18.3}
{"reaction": "Cc1cc(Cl)nc(C(F)(F)F)c1 + hydrogen chloride, Cl -> Cc1ccnc(C(F)(F)F)c1 + chlorine, ClCl", "type": "reverse of the chlorination of the aromatic ring", "delta_h_kcal_per_mol": 30.1, "delta_g_kcal_per_mol": 29.5}
{"reaction": "Cc1ccnc(C(F)(F)F)c1Cl + hydrogen chloride, Cl -> Cc1ccnc(C(F)(F)F)c1 + chlorine, ClCl", "type": "reverse of the chlorination of the aromatic ring", "delta_h_kcal_per_mol": 25.3, "delta_g_kcal_per_mol": 24.0}
{"reaction": "CC(C)(C)c1cncc([N+](=O)[O-])n1 + water, O -> CC(C)(C)c1cnccn1 + nitric acid, O[N+](=O)[O-]", "type": "reverse of the nitration of the aromatic ring with nitric acid", "delta_h_kcal_per_mol": 27.5, "delta_g_kcal_per_mol": 26.1}
{"reaction": "CC(C)(C)c1cnc(Cl)cn1 + hydrogen chloride, Cl -> CC(C)(C)c1cnccn1 + chlorine, ClCl", "type": "reverse of the chlorination of the aromatic ring", "delta_h_kcal_per_mol": 30.2, "delta_g_kcal_per_mol": 29.7}
{"reaction": "ethane, CC + CC(C)c1cnccn1 -> CC(C)(C)c1cnccn1 + methane, C", "type": "reverse of the exchange of groups with methane", "delta_h_kcal_per_mol": -4.1, "delta_g_kcal_per_mol": -2.5}
{"reaction": "CC(C)(C)c1nccnc1Cl + hydrogen chloride, Cl -> CC(C)(C)c1cnccn1 + chlorine, ClCl", "type": "reverse of the chlorination of the aromatic ring", "delta_h_kcal_per_mol": 26.6, "delta_g_kcal_per_mol": 26.0}
{"reaction": "CC(C)(C)c1cnc([N+](=O)[O-])cn1 + water, O -> CC(C)(C)c1cnccn1 + nitric acid, O[N+](=O)[O-]", "type": "reverse of the nitration of the aromatic ring with nitric acid", "delta_h_kcal_per_mol": 27.2, "delta_g_kcal_per_mol": 25.9}
{"reaction": "CC(C)(CCl)c1cnccn1 + hydrogen chloride, Cl -> CC(C)(C)c1cnccn1 + chlorine, ClCl", "type": "reverse of the chlorination of a saturated carbon", "delta_h_kcal_per_mol": 29.0, "delta_g_kcal_per_mol": 28.4}
{"reaction": "ethane, CC + COC(F)c1occ(C#CC2(O)SCCN2C)c1F -> CCN1CCSC1(O)C#Cc1coc(C(F)OC)c1F + methane, C", "type": "reverse of the exchange of groups with methane", "delta_h_kcal_per_mol": -3.7, "delta_g_kcal_per_mol": -2.8}
{"reaction": "CCN1CCSC1(O)C#Cc1c([N+](=O)[O-])oc(C(F)OC)c1F + water, O -> CCN1CCSC1(O)C#Cc1coc(C(F)OC)c1F + nitric acid, O[N+](=O)[O-]", "type": "reverse of the nitration of the aromatic ring with nitric acid", "delta_h_kcal_per_mol": 21.8, "delta_g_kcal_per_mol": 20.5}
{"reaction": "COC(F)c1occ(C#CC2(O)SCCN2C(C)Cl)c1F + hydrogen chloride, Cl -> CCN1CCSC1(O)C#Cc1coc(C(F)OC)c1F + chlorine, ClCl", "type": "reverse of the chlorination of a saturated carbon", "delta_h_kcal_per_mol": 32.7, "delta_g_kcal_per_mol": 31.6}
{"reaction": "CCN1CCSC1(O)C#Cc1c(Cl)oc(C(F)OC)c1F + hydrogen chloride, Cl -> CCN1CCSC1(O)C#Cc1coc(C(F)OC)c1F + chlorine, ClCl", "type": "reverse of the chlorination of the aromatic ring", "delta_h_kcal_per_mol": 25.6, "delta_g_kcal_per_mol": 24.7}
{"reaction": "COC(F)c1occ(C#CC2(O)SCCN2CCCl)c1F + hydrogen chloride, Cl -> CCN1CCSC1(O)C#Cc1coc(C(F)OC)c1F + chlorine, ClCl", "type": "reverse of the chlorination of a saturated carbon", "delta_h_kcal_per_mol": 25.8, "delta_g_kcal_per_mol": 24.6}
{"reaction": "CCN1CCSC1(O)C=Cc1coc(C(F)OC)c1F -> CCN1CCSC1(O)C#Cc1coc(C(F)OC)c1F + hydrogen, [H][H]", "type": "reverse of the hydrogenation of the C#C bond to C=C", "delta_h_kcal_per_mol": 45.7, "delta_g_kcal_per_mol": 36.4}
{"reaction": "CCN1CCS(=O)C1(O)C#Cc1coc(C(F)OC)c1F + water, O -> CCN1CCSC1(O)C#Cc1coc(C(F)OC)c1F + hydrogen peroxide, OO", "type": "reverse of the oxidation of the sulfur atom with hydrogen peroxide", "delta_h_kcal_per_mol": 54.9, "delta_g_kcal_per_mol": 53.2}
{"reaction": "C#CC1(O)SCCN1CC + COC(F)c1occ(C)c1F -> CCN1CCSC1(O)C#Cc1coc(C(F)OC)c1F + methane, C", "type": "reverse of the exchange of groups with methane", "delta_h_kcal_per_mol": -7.4, "delta_g_kcal_per_mol": -4.5}